Calculated isomers (isolated molecules, 298.15 K):

C5H9NO3 (±0.8 kJ/mol)

isomer: ΔH relative to the lowest isomer listed (kJ/mol)
- CO/C=C/C(=O)OCN: 0.0
- CO/C=C\C(=O)OCN: 22.7

C11H13NO2S (±1 kJ/mol)

- COc1ccc(/N=C/C=C/[S@@](C)=O)cc1: 0.0
- COc1ccc(/N=C/C=C\[S@@](C)=O)cc1: 2.1
- COc1ccc(/N=C\C=C\[S@@](C)=O)cc1: 6.5
- COc1ccc(/N=C\C=C/[S@@](C)=O)cc1: 19.2

C9H13NO (±0.9 kJ/mol)

- N#C[C@@H]1C=CCC[C@@H]1CCO: 0.0
- N#C[C@@H]1C=CCC[C@H]1CCO: 3.2

C13H21N3O6S (±1.4 kJ/mol)

- CO[C@@H]1NC[C@@H](S(=O)(=O)c2onnc2OC(C)C)[C@@H]2OCC[C@@H]21: 0.0
- CO[C@@H]1NC[C@@H](S(=O)(=O)c2onnc2OC(C)C)[C@H]2OCC[C@H]21: 0.2
- CO[C@@H]1NC[C@@H](S(=O)(=O)c2onnc2OC(C)C)[C@H]2OCC[C@@H]21: 5.7
- CO[C@@H]1NC[C@@H](S(=O)(=O)c2onnc2OC(C)C)[C@@H]2OCC[C@H]21: 8.3

C10H15F2N (±2 kJ/mol)

- C#C[C@@H]1CC[C@H](C(F)F)C[C@@H]1CN: 0.0
- C=C[C@@H](N/C=C/C(F)F)C1CCC1: 63.1

C14H21N7 (±4 kJ/mol)

- c1c[nH]c(N[C@@H]2CCCC[C@@H](NCc3ncncn3)N2)c1: 0.0
- c1ccc(CNc2nnnn2CNC[C@@H]2CCNC2)cc1: 107.9